## Isomers, computed (gas phase, 298.15 K)

### C7H17N3 (±0.009 eV)

isomer	relative enthalpy (eV)
CN(C)C/C=N/CN(C)C	0.000
CN(C)C/C=N\CN(C)C	0.130

### C9H10O2 (±0.009 eV)

isomer	relative enthalpy (eV)
C=C[C@H](C#CC)O/C=C/C=O	0.000
C=C[C@H](C#CC)O/C=C\C=O	0.110

### C9H12 (±0.008 eV)

isomer	relative enthalpy (eV)
CC#C[C@H]1C[C@H]1/C=C\C	0.100
CC#C[C@H]1C[C@H]1/C=C/C	0.000
CC#C[C@H]1C[C@@H]1/C=C/C	0.026
CC#C[C@H]1C[C@@H]1/C=C\C	0.080

### C18H12N2O (±0.04 eV)

isomer	relative enthalpy (eV)
C#Cc1cc2ccccc2cc1NC(=O)c1ccccn1	0.562
c1ccc2c(c1)ccc1cccc(Oc3cncnc3)c12	0.000